**Computed isomers of C7H10N2OS (isolated molecules, 298.15 K, ±0.2 kcal/mol)**

isomer: relative enthalpy (kcal/mol)
N#C[C@@H]1CO[C@@H]2N[C@@H](S)[C@@H]2C1: 0.0
N#C[C@@H]1CO[C@@H]2N[C@H](S)[C@@H]2C1: 3.3
N#C[C@@H]1CO[C@H]2N[C@@H](S)[C@@H]2C1: 12.4
N#C[C@@H]1CO[C@@H]2N[C@H](S)[C@H]2C1: 13.2